# Bond dissociation enthalpies (computed, isolated molecules, 298.15 K, ±0.02 eV)

## C#CCCC(=NC)C(=C)C

bond: radicals formed, bond dissociation enthalpy (eV)
- C-H: [C]#CCCC(=NC)C(=C)C + [H], 5.781
- C-C: [C]#C + [CH2]CC(=NC)C(=C)C, 5.422
- C-H: [CH]=C(C)C(CCC#C)=NC + [H], 4.804
- C-C: C#CCC[C]=NC + C=[C]C, 4.157
- C-C: C#CCCC([C]=C)=NC + [CH3], 4.055
- C-H: C#CC[CH]C(=NC)C(=C)C + [H], 3.929
- C-H: C#CCCC(=NC)C([CH2])=C + [H], 3.903
- C-H: C#C[CH]CC(=NC)C(=C)C + [H], 3.847
- C-C: C#CC[CH2] + C=C(C)[C]=NC, 3.740
- C-H: C#CCCC(=N[CH2])C(=C)C + [H], 3.592
- C-N: C#CCCC(=[N])C(=C)C + [CH3], 3.154
- C-C: C#C[CH2] + [CH2]C(=NC)C(=C)C, 2.989

## C#CCCC(=NC)c1ccc(OC)cc1

- C-H: [C]#CCCC(=NC)c1ccc(OC)cc1 + [H], 5.779
- C-C: [C]#C + [CH2]CC(=NC)c1ccc(OC)cc1, 5.426
- C-H: C#CCCC(=NC)c1c[c]c(OC)cc1 + [H], 4.869
- C-H: C#CCCC(=NC)c1[c]cc(OC)cc1 + [H], 4.805
- C-O: C#CCCC(=NC)c1cc[c]cc1 + C[O], 4.445
- C-C: C#CCC[C]=NC + COc1cc[c]cc1, 4.375
- C-H: C#CCCC(=NC)c1ccc(O[CH2])cc1 + [H], 4.238
- C-H: C#CC[CH]C(=NC)c1ccc(OC)cc1 + [H], 3.918
- C-H: C#C[CH]CC(=NC)c1ccc(OC)cc1 + [H], 3.853
- C-C: C#CC[CH2] + CN=[C]c1ccc(OC)cc1, 3.725
- C-H: C#CCCC(=N[CH2])c1ccc(OC)cc1 + [H], 3.592
- C-N: C#CCCC(=[N])c1ccc(OC)cc1 + [CH3], 3.155
- C-C: C#C[CH2] + [CH2]C(=NC)c1ccc(OC)cc1, 2.959
- C-O: C#CCCC(=NC)c1ccc([O])cc1 + [CH3], 2.760

## C=C(C)C(C)=NC

- C-H: [CH]=C(C)C(C)=NC + [H], 4.796
- C-C: C=[C]C + C[C]=NC, 4.196
- C-C: C=[C]C(C)=NC + [CH3], 4.088
- C-H: [CH2]C(=NC)C(=C)C + [H], 4.026
- C-H: [CH2]C(=C)C(C)=NC + [H], 3.924
- C-C: C=C(C)[C]=NC + [CH3], 3.759
- C-H: [CH2]N=C(C)C(=C)C + [H], 3.604
- C-N: C=C(C)C(C)=[N] + [CH3], 3.132